Calculated positions (Å), relaxed molecules. Atoms in no particular order

atom x y z
H1 2.122 0.993 -0.845
H2 -0.617 -2.141 -0.668
H3 1.205 -1.062 -1.764
H4 -1.175 -0.523 -1.132
O5 -0.868 -0.891 0.879
O6 0.068 1.192 1.745
C7 -0.487 -1.077 -0.494
H8 1.598 -1.195 -0.047
H9 0.576 1.258 -1.292
N10 1.162 0.755 -0.636
C11 0.952 -0.694 -0.767
O12 -2.038 0.382 2.538
O13 -1.826 1.248 0.229
H14 0.620 1.191 0.898
S15 -1.292 0.564 1.357

Bonds of each atom but hydrogen, with their lengths:
O5: C7 1.437, S15 1.589
O6: H14 1.011, S15 1.547
C7: H2 1.086, H4 1.090, O5 1.437, C11 1.514
N10: H1 1.011, H9 1.013, C11 1.470
C11: H3 1.092, C7 1.514, H8 1.089, N10 1.470
O12: S15 1.409
O13: S15 1.423
S15: O5 1.589, O6 1.547, O12 1.409, O13 1.423

Double bonds: O12=S15, O13=S15

SMILES: NCCOS(=O)(=O)O

Atoms in the order of the SMILES: N10, C11, C7, O5, S15, O12, O13, O6


atom x y z
F1 -1.896 0.246 2.166
C2 0.785 0.232 -0.332
F3 2.360 -0.315 -1.966
C4 -0.574 -0.095 0.256
C5 -0.662 0.430 1.682
H6 0.814 1.282 -0.612
F7 -0.385 1.730 1.763
F8 0.296 -0.380 -2.570
O9 -1.559 0.510 -0.538
H10 -0.710 -1.179 0.325
F11 1.081 -1.906 -1.271
H12 -2.424 0.220 -0.238
H13 1.567 0.039 0.400
C14 1.120 -0.594 -1.547
F15 0.188 -0.221 2.482

Bonds of each atom but hydrogen, with their lengths:
F1: C5 1.338
C2: C4 1.516, H6 1.087, H13 1.088, C14 1.507
F3: C14 1.338
C4: C2 1.516, C5 1.522, O9 1.402, H10 1.095
C5: F1 1.338, C4 1.522, F7 1.332, F15 1.337
F7: C5 1.332
F8: C14 1.331
O9: C4 1.402, H12 0.960
F11: C14 1.341
C14: C2 1.507, F3 1.338, F8 1.331, F11 1.341
F15: C5 1.337

SMILES: O[C@@H](CC(F)(F)F)C(F)(F)F

Atoms in the order of the SMILES: O9, C4, C2, C14, F3, F11, F8, C5, F15, F1, F7


atom x y z
C1 0.197 1.677 -1.874
O2 -0.182 1.173 -2.900
H3 -1.627 -0.720 -0.429
H4 -0.293 -0.736 3.856
C5 -0.180 -0.524 1.649
H6 -0.103 3.477 -0.773
H7 1.762 -0.593 0.741
H8 -1.275 -0.576 -2.050
H9 -0.314 0.545 1.733
C10 0.433 3.140 -1.657
H11 0.800 -2.055 0.522
O12 0.475 0.973 -0.754
C13 -1.363 -1.383 2.017
H14 1.495 3.308 -1.486
H15 0.471 -2.151 3.002
H16 -2.276 -0.893 2.320
C17 -0.180 -1.291 2.938
H18 -1.497 -2.303 1.469
C19 1.307 -0.974 -1.827
H20 0.109 3.689 -2.533
C21 0.755 -0.967 0.556
C22 0.329 -0.482 -0.829
N23 -0.970 -0.945 -1.161
N24 2.126 -1.383 -2.532

Bonds of each atom but hydrogen, with their lengths:
C1: O2 1.204, C10 1.498, O12 1.352
O2: C1 1.204
C5: H9 1.081, C13 1.508, C17 1.500, C21 1.505
C10: C1 1.498, H6 1.087, H14 1.089, H20 1.083
O12: C1 1.352, C22 1.464
C13: C5 1.508, H16 1.080, C17 1.502, H18 1.079
C17: H4 1.079, C5 1.500, C13 1.502, H15 1.081
C19: C22 1.481, N24 1.155
C21: C5 1.505, H7 1.090, H11 1.089, C22 1.528
C22: O12 1.464, C19 1.481, C21 1.528, N23 1.418
N23: H3 1.009, H8 1.010, C22 1.418
N24: C19 1.155

Double bond: C1=O2
Triple bond: C19#N24

SMILES: CC(=O)O[C@@](N)(C#N)CC1CC1

Atoms in the order of the SMILES: C10, C1, O2, O12, C22, N23, C19, N24, C21, C5, C17, C13